Distorted molecules: calculated positions (Å) and forces (eV/Å, ±0.009); atoms in the order of the SMILES, hydrogens last

**CC(C)(C)[C@H]1O[C@H]1CC(=O)O**

Energy above the relaxed shape: 1.435 eV

25
positions, forces
C 1.576 -0.952 1.976 1.119 1.718 -2.534
C 0.676 -0.648 0.606 3.788 -0.605 3.372
C 1.529 0.345 -0.178 -0.179 -4.102 -3.327
C 0.536 -2.014 -0.042 -4.624 2.660 -1.956
C -0.594 -0.157 1.115 -1.680 -0.178 0.124
O -0.788 1.174 1.664 1.864 -0.034 1.596
C -1.465 0.829 0.530 -2.374 0.641 -1.238
C -1.267 1.680 -0.674 1.001 -1.124 -1.602
C -1.570 0.891 -1.985 0.965 1.809 3.568
O -1.972 -0.232 -1.982 -0.177 -0.422 -1.352
O -1.267 1.721 -2.992 -0.478 -1.521 -0.949
H 1.009 -1.586 2.581 -0.526 -1.089 1.131
H 2.576 -1.379 1.661 -1.273 0.070 0.351
H 1.838 -0.009 2.500 -0.507 -0.473 -0.227
H 1.030 0.365 -1.197 0.931 0.318 0.740
H 2.575 -0.095 -0.338 -1.437 0.804 0.328
H 1.541 1.286 0.205 0.215 2.540 1.312
H 0.011 -2.762 0.535 -0.188 0.091 0.260
H 1.416 -2.368 -0.344 3.696 -1.410 -0.955
H -0.057 -1.801 -1.035 0.756 -0.807 1.698
H -1.172 -0.911 1.658 0.363 0.125 0.119
H -2.516 0.694 0.748 -0.341 -0.279 -0.220
H -0.200 1.993 -0.749 -1.099 0.266 0.038
H -1.966 2.500 -0.747 0.120 0.562 0.518
H -1.414 1.129 -3.741 0.065 0.444 -0.798

**C/C=C/CC=[N+]=[N-]**

Energy above the relaxed shape: 0.639 eV

15
positions, forces
C 0.018 2.132 1.304 0.941 -0.108 -1.324
C 0.580 1.076 0.304 -6.206 -3.899 7.693
C 0.200 -0.249 0.547 1.492 2.427 -1.511
C 0.674 -1.324 -0.384 -0.074 -0.204 0.054
C -0.454 -1.953 -1.162 0.023 -0.045 0.010
N -1.299 -1.181 -1.771 -0.009 0.000 -0.004
N -2.024 -0.458 -2.273 -0.013 0.007 -0.009
H -0.615 1.733 2.094 0.126 -0.315 -0.245
H 0.855 2.656 1.766 -0.054 0.092 0.085
H -0.554 2.873 0.745 -0.041 0.083 0.091
H 1.148 1.332 -0.420 3.762 1.662 -4.806
H -0.457 -0.558 1.353 0.054 0.356 -0.017
H 1.150 -2.127 0.178 0.010 -0.041 -0.016
H 1.434 -0.911 -1.054 0.001 -0.022 0.007
H -0.581 -3.009 -1.324 -0.012 0.007 -0.008

**CC[C@H]1C(=O)NC(=O)[C@H]1B(O)O**

Energy above the relaxed shape: 0.431 eV

22
positions, forces
C -0.727 -0.295 -1.811 1.355 0.683 -1.075
C -0.003 0.965 -1.382 0.447 1.810 -1.170
C 0.017 1.239 0.095 -0.951 -1.706 1.409
C -1.456 1.335 0.554 1.475 -1.204 1.158
O -2.254 2.169 0.299 -1.018 0.908 -0.504
N -1.712 0.228 1.411 -0.272 0.901 -0.960
C -0.659 -0.583 1.589 1.492 -2.363 1.748
O -0.682 -1.663 2.231 -0.068 2.012 -1.445
C 0.604 0.058 1.002 -1.300 1.388 -0.190
B 1.636 -0.964 0.393 -0.265 1.029 0.364
O 1.629 -2.231 0.784 1.205 -0.982 -0.769
O 2.575 -0.457 -0.441 1.280 -1.276 -0.586
H -0.576 -0.399 -2.902 -0.551 -0.008 0.533
H -1.742 -0.263 -1.526 -1.270 -0.063 -0.028
H -0.274 -1.154 -1.378 0.344 -0.873 0.479
H -0.493 1.886 -1.859 0.683 -1.298 0.447
H 1.055 0.939 -1.703 -0.607 0.011 -0.110
H 0.484 2.164 0.355 0.369 0.641 -0.154
H -2.631 0.003 1.737 -0.274 -0.063 0.141
H 1.094 0.570 1.861 -0.190 -0.481 -0.362
H 0.942 -2.434 1.398 -1.008 -0.144 0.826
H 3.225 -1.169 -0.676 -0.878 1.078 0.249

**C[S@](=O)N1CCCO1**

Energy above the relaxed shape: 0.253 eV

17
positions, forces
C 0.926 1.354 2.101 0.408 -0.013 -0.835
S 0.577 1.509 0.310 1.027 0.607 0.535
O -0.842 1.864 0.207 -0.478 -0.163 0.039
N 0.939 -0.112 -0.082 -0.361 -0.262 0.979
C 0.666 -0.413 -1.477 1.032 -1.559 0.282
C -0.800 -0.722 -1.515 -1.058 -1.943 -1.397
C -1.120 -1.212 -0.126 -0.716 -0.143 1.708
O 0.093 -1.036 0.630 0.725 0.226 0.248
H 0.764 2.337 2.535 -0.142 -0.052 -0.088
H 0.240 0.613 2.461 -0.364 -0.240 0.339
H 1.959 1.032 2.265 -0.214 0.066 -0.196
H 1.279 -1.314 -1.726 -0.472 0.676 0.154
H 1.028 0.400 -2.055 -0.009 0.722 -0.730
H -1.379 0.150 -1.706 -0.429 0.615 -0.375
H -1.063 -1.550 -2.248 0.404 1.265 0.601
H -1.918 -0.601 0.383 0.645 -0.612 -0.706
H -1.340 -2.296 0.020 0.004 0.810 -0.557

**N#CCCC(=O)SCBr**

Energy above the relaxed shape: 1.685 eV

15
positions, forces
N -0.746 -0.769 -4.246 -0.003 0.129 3.305
C -0.852 -0.641 -3.068 0.271 -0.617 -7.107
C -1.114 -0.353 -1.757 -0.476 1.067 3.481
C 0.311 -0.161 -0.991 -2.703 -3.927 -1.831
C -0.084 0.063 0.412 6.793 -1.075 -0.129
O -1.018 0.463 0.938 -3.325 0.957 1.168
S 1.635 -0.242 1.452 -2.689 0.747 -0.181
C 0.813 0.413 2.975 4.719 -1.711 -0.059
Br 1.070 2.237 3.257 -0.339 1.200 0.051
H -1.700 0.601 -1.680 0.542 -0.777 -0.096
H -1.812 -1.160 -1.353 1.316 0.939 0.032
H 0.870 -1.182 -1.212 -0.940 2.022 1.175
H 0.920 0.575 -1.457 0.182 0.997 0.004
H -0.139 0.040 3.017 -2.421 -0.338 0.150
H 1.482 -0.092 3.703 -0.927 0.387 0.039

**C=CCC(=N)N(C)C**

Energy above the relaxed shape: 1.039 eV

20
positions, forces
C -2.208 -0.013 0.799 -0.792 3.325 1.985
C -1.940 -1.015 0.023 2.032 -1.857 -1.178
C -0.797 -0.938 -0.982 -0.234 -3.782 -0.363
C 0.078 0.221 -0.970 2.776 0.278 2.837
N -0.105 1.302 -1.587 -1.309 0.470 -2.005
N 1.239 0.180 -0.089 -2.933 -2.065 -2.038
C 1.239 -0.643 1.068 -2.169 -1.421 0.834
C 1.928 1.352 0.049 3.520 3.364 -1.237
H -3.037 -0.098 1.517 0.521 0.209 -0.278
H -1.663 1.025 0.758 -1.066 -2.260 -0.081
H -2.371 -2.035 0.101 -0.090 1.059 0.006
H -0.193 -1.940 -0.954 -0.879 1.739 0.195
H -1.302 -1.039 -1.933 0.071 0.321 -0.658
H -0.875 1.093 -2.261 0.568 0.713 0.609
H 0.696 -1.641 0.868 1.072 1.552 0.356
H 2.252 -0.827 1.393 0.197 -0.114 0.100
H 0.654 -0.138 1.886 0.608 -0.519 -0.297
H 1.431 2.182 0.598 0.061 -0.583 0.114
H 2.969 1.142 0.511 -1.706 0.404 -0.562
H 2.123 1.822 -0.993 -0.247 -0.834 1.661

**C/N=C(/[SiH3])CCCl**

Energy above the relaxed shape: 2.216 eV

17
positions, forces
C 0.563 1.365 1.860 -4.848 -5.360 -5.188
N 1.107 -0.011 1.363 -2.366 1.894 -4.516
C 0.662 -0.296 0.071 1.062 -0.187 3.758
Si 1.326 -1.972 -0.434 -0.725 0.368 -4.008
C -0.302 0.451 -0.860 3.612 2.367 -3.388
C -1.695 0.200 -0.657 -2.936 -1.682 2.407
Cl -2.708 1.097 -1.846 0.264 -0.417 0.421
H -0.156 1.844 1.136 1.405 -0.025 0.598
H -0.046 1.044 2.614 -1.740 -0.699 2.286
H 1.249 1.865 2.267 5.587 4.304 2.501
H 2.382 -1.692 -1.608 -1.084 -0.293 1.207
H 0.177 -2.832 -1.168 1.163 0.930 0.949
H 1.976 -2.707 0.545 0.660 -0.857 1.487
H -0.125 1.596 -0.877 -0.080 -1.715 0.332
H -0.118 0.203 -2.039 0.143 0.156 2.781
H -1.988 0.540 0.401 0.023 -0.512 -1.602
H -1.890 -0.930 -0.729 -0.139 1.728 -0.025

**C=C/N=C\C=C/N(C)C**

Energy above the relaxed shape: 2.860 eV

21
positions, forces
C 4.103 0.309 -1.904 -3.482 -2.532 -1.722
C 2.964 0.445 -1.217 -2.360 -4.263 -3.913
N 1.684 -0.291 -1.724 1.357 0.802 0.169
C 0.624 -0.491 -0.954 9.659 3.596 3.077
C 0.690 -0.100 0.429 0.643 0.458 3.156
C -0.392 0.080 1.266 -1.777 -0.966 -2.632
N -1.774 0.130 0.949 2.003 0.031 1.910
C -2.771 -0.319 1.992 2.654 2.076 -1.603
C -2.224 0.134 -0.381 2.986 -2.879 -2.565
H 4.957 0.724 -1.539 2.340 1.067 0.454
H 4.002 -0.410 -2.789 0.739 1.325 1.263
H 2.838 0.958 -0.381 -0.319 2.416 3.438
H -0.190 -0.566 -1.415 -6.415 -1.745 -3.516
H 1.733 0.086 1.031 -2.686 -0.818 -1.944
H -0.303 0.049 2.291 0.686 0.449 2.093
H -2.424 -0.121 2.979 0.639 0.109 0.622
H -3.550 0.348 1.812 -1.992 0.433 -0.096
H -2.954 -1.327 1.871 -0.876 -2.092 -0.238
H -1.625 0.794 -1.105 -0.755 -1.006 1.358
H -2.313 -0.973 -0.837 0.784 1.901 0.603
H -3.190 0.374 -0.442 -3.825 1.639 0.084